# Conformers (computed, gas phase, atoms numbered as in the SMILES, hydrogens last, ±0.1 kcal/mol)

## c1ccc(OC[C@@H]2NCC[C@@H]3CCCCNC[C@H]32)nc1

conformer  shape                                                                                                                                                      ΔE (kcal/mol)
1          C3-C4-O5-C6 -179°; C4-O5-C6-C7 75°; O5-C6-C7-N8 -139°; C6 on C7 equatorial; C12 on C11 equatorial; C17 on C18 equatorial                                   0.00
2          C3-C4-O5-C6 -177°; C4-O5-C6-C7 -78°; O5-C6-C7-N8 106°; C6 on C7 equatorial; C12 on C11 equatorial; C17 on C18 equatorial; hydrogen bond N8-H···N19 2.17 Å  0.86
3          C3-C4-O5-C6 -179°; C4-O5-C6-C7 -178°; O5-C6-C7-N8 -59°; C6 on C7 equatorial; C12 on C11 equatorial; C17 on C18 equatorial                                  1.43

## c1ccc(OC[C@@H]2NCC[C@H]3CCCCNC[C@@H]32)nc1

conformer  shape                                                                                                                 ΔE (kcal/mol)
1          C3-C4-O5-C6 178°; C4-O5-C6-C7 177°; O5-C6-C7-N8 -57°; C6 on C7 axial; C12 on C11 equatorial; C17 on C18 equatorial    0.00
2          C3-C4-O5-C6 177°; C4-O5-C6-C7 -157°; O5-C6-C7-N8 -153°; C6 on C7 axial; C12 on C11 equatorial; C17 on C18 equatorial  2.47
3          C3-C4-O5-C6 179°; C4-O5-C6-C7 178°; O5-C6-C7-N8 55°                                                                   2.99
4          C3-C4-O5-C6 177°; C4-O5-C6-C7 -180°; O5-C6-C7-N8 176°                                                                 3.44

## c1ccc(OC[C@@H]2NCC[C@H]3CCCCNC[C@H]32)nc1

conformer  shape                                                                                                                ΔE (kcal/mol)
1          C3-C4-O5-C6 179°; C4-O5-C6-C7 177°; O5-C6-C7-N8 69°; C6 on C7 equatorial; C12 on C11 axial; C17 on C18 equatorial    0.00
2          C3-C4-O5-C6 178°; C4-O5-C6-C7 125°; O5-C6-C7-N8 62°; C6 on C7 equatorial; C12 on C11 axial; C17 on C18 equatorial    0.69
3          C3-C4-O5-C6 174°; C4-O5-C6-C7 -77°; O5-C6-C7-N8 -57°; C6 on C7 equatorial; C12 on C11 axial; C17 on C18 equatorial   2.16
4          C3-C4-O5-C6 -178°; C4-O5-C6-C7 77°; O5-C6-C7-N8 -174°; C6 on C7 equatorial; C12 on C11 axial; C17 on C18 equatorial  2.29